## Computed geometry and vibrations of COC[C@@H]([C@@H]1CN[C@H]2OCNC[C@]21OC(F)(F)F)C(F)(F)F, C11H16F6N2O3 (gas phase, Å, at the energy minimum)

38
C11H16F6N2O3
C -0.46 0.74 -3.54
H -1.36 0.63 1.75
H 3.06 1.07 1.68
O 2.69 -0.36 0.24
H 2.41 -1.63 2.55
F -3.63 1.01 1.09
C 0.34 -0.42 0.97
H -2.27 -0.90 0.14
C -1.46 -0.18 -1.65
H -0.76 -1.02 -1.66
C 3.10 -0.01 1.56
H 1.43 1.92 -0.88
O -0.18 -1.76 0.76
C 0.89 -0.27 2.40
H -0.65 2.44 -0.27
F 1.50 -3.14 1.31
N 2.29 -0.62 2.58
H 0.27 -0.86 3.07
H 4.13 -0.36 1.65
F -4.12 0.45 -0.93
C -0.12 1.86 0.48
H -0.05 2.47 1.38
H -2.33 -0.46 -2.25
F -0.27 -3.86 0.33
C -3.14 0.95 -0.16
H 1.18 -0.34 -1.04
C -1.90 0.07 -0.22
H -1.33 0.50 -4.16
H 0.25 -0.09 -3.61
C 0.56 -2.82 0.42
F -2.94 2.21 -0.56
H 0.78 0.78 2.68
O -0.84 0.97 -2.20
N 1.23 1.50 0.02
C 1.38 0.07 -0.05
C -0.85 0.54 0.80
H 0.00 1.65 -3.91
F 1.17 -2.69 -0.76

Vibrational wavenumbers, cm⁻¹: 22, 32, 56, 60, 71, 85, 115, 118, 130, 154, 162, 186, 212, 224, 235, 266, 280, 290, 306, 328, 347, 362, 389, 429, 473, 490, 504, 536, 549, 562, 593, 615, 629, 642, 675, 687, 753, 763, 779, 798, 817, 860, 877, 912, 940, 948, 958, 994, 1007, 1035, 1047, 1078, 1089, 1105, 1113, 1143, 1148, 1167, 1184, 1188, 1193, 1196, 1203, 1208, 1222, 1236, 1252, 1268, 1276, 1281, 1298, 1314, 1328, 1333, 1363, 1375, 1383, 1384, 1405, 1414, 1420, 1430, 1442, 1464, 1472, 1485, 1500, 1508, 1515, 1520, 1531, 1541, 2997, 3012, 3039, 3047, 3047, 3059, 3066, 3069, 3074, 3089, 3107, 3144, 3152, 3157, 3583, 3590
Zero-point energy: 185.1 kcal/mol
Entropy at 298.15 K (vibrations below 60 cm^-1 counted as 60): 613.7 J/(mol K)
Rotational constants (GHz): 0.419, 0.213, 0.200